## Deprotonation enthalpies, computed (isolated molecules, 298.15 K, from a machine-learned potential, ±0.02 eV)

### CC(C#N)CCN(C)C

ion formed	atom	deprotonation enthalpy (eV)
C[C-](C#N)CCN(C)C	C	16.321

### CC(C)(C)C1CCCC([N+](=O)[O-])O1

ion formed	atom	deprotonation enthalpy (eV)
CC(C)(C)C1CCC[C-]([N+](=O)[O-])O1	C	15.551